**Electron affinities of radicals, calculated (isolated molecules, 298.15 K, from a machine-learned potential, ±0.02 eV)**

radical: anion; electron affinity (eV)
CSc1cccnc1C[NH]: CSc1cccnc1C[NH-]; 1.240